Reaction enthalpies from bond strengths (computed, isolated molecules, 298.15 K, bond dissociation enthalpies in kcal/mol, ±0.5 kcal/mol):

COC(=O)CCCCC(=O)OC + Br → CBr + COC(=O)CCCCC(=O)O
Broken: C-O in COC(=O)CCCCC(=O)OC 87.5, Br-H in Br 87.2
Formed: C-Br in CBr 70.2, O-H in COC(=O)CCCCC(=O)O 109.2
ΔH = 174.7 - 179.4 = -4.7 kcal/mol

O=C(OCF)OCF + F → FF + COC(=O)OCF
Broken: F-C in O=C(OCF)OCF 115.2, F-H in F 136.3
Formed: F-F in FF 38.3, C-H in COC(=O)OCF 100.4
ΔH = 251.5 - 138.7 = 112.8 kcal/mol

C=CCOCC=CN(C)C + [H][H] → C=CCOC + C=CN(C)C
Broken: C-C in C=CCOCC=CN(C)C 99.2, H-H in [H][H] 104.1
Formed: C-H in C=CCOC 96.3, C-H in C=CN(C)C 112.6
ΔH = 203.3 - 208.9 = -5.6 kcal/mol